Electron affinities of radicals, calculated (isolated molecules, 298.15 K, machine-learned potential, ±2 kJ/mol)

| radical | anion | electron affinity (kJ/mol) |
| --- | --- | --- |
| COC(=O)[C]1CC(N(C)C)CO1 | COC(=O)[C-]1CC(N(C)C)CO1 | 96 |
| COC(=O)[C]1CC(OC(C)=O)CO1 | COC(=O)[C-]1CC(OC(C)=O)CO1 | 112 |
| COC(=O)[C]1CC(c2ccccc2)CO1 | COC(=O)[C-]1CC(c2ccccc2)CO1 | 115 |
| COC(=O)[C]1CC(SC)CO1 | COC(=O)[C-]1CC(SC)CO1 | 116 |
| COC(=O)[C]1CC(Cl)CO1 | COC(=O)[C-]1CC(Cl)CO1 | 128 |
| COC(=O)[C]1CCOC1 | COC(=O)[C-]1CCOC1 | 155 |
| [CH2]C(=O)OC1COC(C(=O)OC)C1 | [CH2-]C(=O)OC1COC(C(=O)OC)C1 | 196 |